## Reaction enthalpies from bond strengths (calculated, isolated molecules, 298.15 K, bond dissociation enthalpies in kcal/mol, ±0.5 kcal/mol)

FCOc1cccc(Br)c1 + ammonia (N) → Nc1cccc(Br)c1 + OCF
Broken: C-O in FCOc1cccc(Br)c1 98.2, N-H in ammonia (N) 107.2
Formed: C-N in Nc1cccc(Br)c1 104.5, O-H in OCF 104.2
ΔH = 205.4 - 208.7 = -3.3 kcal/mol

OCCCC1CC1 + chlorine (ClCl) → hydrogen chloride (Cl) + OCC(Cl)CC1CC1
Broken: H-C in OCCCC1CC1 99.2, Cl-Cl in chlorine (ClCl) 57.8
Formed: H-Cl in hydrogen chloride (Cl) 103.0, C-Cl in OCC(Cl)CC1CC1 87.2
ΔH = 157.0 - 190.2 = -33.2 kcal/mol

NC(=O)c1cscc1F + ammonia (N) → Nc1cscc1F + formamide (NC=O)
Broken: C-C in NC(=O)c1cscc1F 106.0, N-H in ammonia (N) 107.2
Formed: C-N in Nc1cscc1F 106.2, C-H in formamide (NC=O) 93.8
ΔH = 213.2 - 200.0 = 13.2 kcal/mol